Bond dissociation enthalpy by substituent, computed (isolated molecules, 298.15 K, ±2 kJ/mol)

| substituent | molecule | product | bond dissociation enthalpy (kJ/mol) |
| --- | --- | --- | --- |
| vinyl | C=Cc1cc(N(C)C)[nH]n1 | C=Cc1[c]c(N(C)C)[nH]n1 + [H] | 502.6 |
| H | CN(C)c1ccn[nH]1 | CN(C)c1[c]cn[nH]1 + [H] | 503.3 |
| aminomethyl | CN(C)c1cc(CN)n[nH]1 | CN(C)c1[c]c(CN)n[nH]1 + [H] | 502.5 |
| methoxycarbonyl | COC(=O)c1cc(N(C)C)[nH]n1 | COC(=O)c1[c]c(N(C)C)[nH]n1 + [H] | 509.4 |
| amino | CN(C)c1cc(N)n[nH]1 | CN(C)c1[c]c(N)n[nH]1 + [H] | 503.6 |
| carbamoyl | CN(C)c1cc(C(N)=O)n[nH]1 | CN(C)c1[c]c(C(N)=O)n[nH]1 + [H] | 510.7 |
| acetoxy | CC(=O)Oc1cc(N(C)C)[nH]n1 | CC(=O)Oc1[c]c(N(C)C)[nH]n1 + [H] | 505.3 |
| isopropyl | CC(C)c1cc(N(C)C)[nH]n1 | CC(C)c1[c]c(N(C)C)[nH]n1 + [H] | 501.4 |
| acetamido | CC(=O)Nc1cc(N(C)C)[nH]n1 | CC(=O)Nc1[c]c(N(C)C)[nH]n1 + [H] | 508.4 |
| nitro | CN(C)c1cc([N+](=O)[O-])n[nH]1 | CN(C)c1[c]c([N+](=O)[O-])n[nH]1 + [H] | 513.2 |
| cyano | CN(C)c1cc(C#N)n[nH]1 | CN(C)c1[c]c(C#N)n[nH]1 + [H] | 509.4 |
| tert-butyl | CN(C)c1cc(C(C)(C)C)n[nH]1 | CN(C)c1[c]c(C(C)(C)C)n[nH]1 + [H] | 500.5 |
| ethyl | CCc1cc(N(C)C)[nH]n1 | CCc1[c]c(N(C)C)[nH]n1 + [H] | 501.5 |

| substituent | molecule | product | bond dissociation enthalpy (kJ/mol) |
| --- | --- | --- | --- |
| carboxymethyl | CC(C)CC(N)CC(=O)O | CC(C)CC([NH])CC(=O)O + [H] | 426.3 |
| propargyl | C#CCC(N)CC(C)C | C#CCC([NH])CC(C)C + [H] | 421.5 |
| benzyl | CC(C)CC(N)Cc1ccccc1 | CC(C)CC([NH])Cc1ccccc1 + [H] | 422.5 |
| methyl | CC(C)CC(C)N | CC(C)CC(C)[NH] + [H] | 420.0 |
| H | CC(C)CCN | CC(C)CC[NH] + [H] | 415.3 |
| aminomethyl | CC(C)CC(N)CN | CC(C)CC([NH])CN + [H] | 416.9 |
| chloromethyl | CC(C)CC(N)CCl | CC(C)CC([NH])CCl + [H] | 423.7 |
| tert-butyl | CC(C)CC(N)C(C)(C)C | CC(C)CC([NH])C(C)(C)C + [H] | 419.1 |

| substituent | molecule | product | bond dissociation enthalpy (kJ/mol) |
| --- | --- | --- | --- |
| methylsulfonyl | CS(=O)(=O)COC(=O)NCC=O | CS(=O)(=O)COC([NH])=O + [CH2]C=O | 381.8 |
| nitro | O=CCNC(=O)OC[N+](=O)[O-] | [CH2]C=O + [NH]C(=O)OC[N+](=O)[O-] | 382.9 |
| benzyl | O=CCNC(=O)OCCc1ccccc1 | [CH2]C=O + [NH]C(=O)OCCc1ccccc1 | 374.4 |
| dimethylamino | CN(C)COC(=O)NCC=O | CN(C)COC([NH])=O + [CH2]C=O | 370.4 |
| cyano | N#CCOC(=O)NCC=O | N#CCOC([NH])=O + [CH2]C=O | 380.3 |
| hydroxy | O=CCNC(=O)OCO | [CH2]C=O + [NH]C(=O)OCO | 379.2 |
| isopropyl | CC(C)COC(=O)NCC=O | CC(C)COC([NH])=O + [CH2]C=O | 373.6 |
| amino | NCOC(=O)NCC=O | [NH]C(=O)OCN + [CH2]C=O | 369.5 |
| bromo | O=CCNC(=O)OCBr | [CH2]C=O + [NH]C(=O)OCBr | 376.2 |
| vinyl | C=CCOC(=O)NCC=O | C=CCOC([NH])=O + [CH2]C=O | 375.2 |
| cyclopropyl | O=CCNC(=O)OCC1CC1 | [CH2]C=O + [NH]C(=O)OCC1CC1 | 374.8 |
| acetoxy | CC(=O)OCOC(=O)NCC=O | CC(=O)OCOC([NH])=O + [CH2]C=O | 375.9 |
| hydroxymethyl | O=CCNC(=O)OCCO | [CH2]C=O + [NH]C(=O)OCCO | 378.8 |
| acetyl | CC(=O)COC(=O)NCC=O | CC(=O)COC([NH])=O + [CH2]C=O | 375.5 |
| methyl | CCOC(=O)NCC=O | CCOC([NH])=O + [CH2]C=O | 373.7 |
| carbamoyl | NC(=O)COC(=O)NCC=O | [NH]C(=O)OCC(N)=O + [CH2]C=O | 378.1 |
| ethyl | CCCOC(=O)NCC=O | CCCOC([NH])=O + [CH2]C=O | 373.2 |
| methoxycarbonyl | COC(=O)COC(=O)NCC=O | COC(=O)COC([NH])=O + [CH2]C=O | 372.8 |
| H | COC(=O)NCC=O | COC([NH])=O + [CH2]C=O | 374.0 |
| chloro | O=CCNC(=O)OCCl | [CH2]C=O + [NH]C(=O)OCCl | 372.5 |
| phenyl | O=CCNC(=O)OCc1ccccc1 | [CH2]C=O + [NH]C(=O)OCc1ccccc1 | 374.9 |
| fluoro | O=CCNC(=O)OCF | [CH2]C=O + [NH]C(=O)OCF | 375.0 |
| methylthio | CSCOC(=O)NCC=O | CSCOC([NH])=O + [CH2]C=O | 371.8 |
| tert-butyl | CC(C)(C)COC(=O)NCC=O | CC(C)(C)COC([NH])=O + [CH2]C=O | 373.1 |
| ethynyl | C#CCOC(=O)NCC=O | C#CCOC([NH])=O + [CH2]C=O | 376.0 |
| aminomethyl | NCCOC(=O)NCC=O | [NH]C(=O)OCCN + [CH2]C=O | 373.9 |
| acetamido | CC(=O)NCOC(=O)NCC=O | CC(=O)NCOC([NH])=O + [CH2]C=O | 374.4 |
| formyl | O=CCNC(=O)OCC=O | [CH2]C=O + [NH]C(=O)OCC=O | 376.0 |
| trifluoromethyl | O=CCNC(=O)OCC(F)(F)F | [CH2]C=O + [NH]C(=O)OCC(F)(F)F | 379.9 |
| carboxy | O=CCNC(=O)OCC(=O)O | [CH2]C=O + [NH]C(=O)OCC(=O)O | 376.8 |
| mercapto | O=CCNC(=O)OCS | [CH2]C=O + [NH]C(=O)OCS | 377.5 |
| methoxy | COCOC(=O)NCC=O | COCOC([NH])=O + [CH2]C=O | 377.0 |